**Reaction enthalpies from bond strengths (computed, isolated molecules, 298.15 K, bond dissociation enthalpies in kJ/mol, ±2 kJ/mol)**

CCC(N)C(=O)OCCO + S (hydrogen sulfide) → CS (methanethiol) + CC(N)C(=O)OCCO
Broken: C-C in CCC(N)C(=O)OCCO 379.2, S-H in S (hydrogen sulfide) 380.5
Formed: C-S in CS (methanethiol) 311.1, C-H in CC(N)C(=O)OCCO 429.0
ΔH = 759.7 - 740.1 = 19.6 kJ/mol

CCC(N)C(=O)OCCc1ccccc1 + BrBr (bromine) → CCC(N)C(=O)OCBr + BrCc1ccccc1
Broken: C-C in CCC(N)C(=O)OCCc1ccccc1 326.1, Br-Br in BrBr (bromine) 192.5
Formed: C-Br in CCC(N)C(=O)OCBr 286.0, C-Br in BrCc1ccccc1 244.8
ΔH = 518.6 - 530.8 = -12.2 kJ/mol